Computed positions (Å) and forces (kcal/mol/Å, ±0.2), distorted molecules. Atoms in the order of the SMILES, hydrogens last

**Nc1ccc(CO/C=C\C2CC2)cc1**

Energy above the relaxed shape: 6.6 kcal/mol

Positions:
N1 -2.730 -0.511 3.965
C2 -1.846 -0.852 2.939
C3 -0.860 0.127 2.553
C4 0.053 -0.313 1.543
C5 0.015 -1.577 0.959
C6 1.032 -1.978 -0.076
O7 1.413 -0.905 -0.925
C8 0.416 -0.484 -1.759
C9 0.462 0.701 -2.368
C10 1.526 1.699 -2.181
C11 1.962 2.536 -3.359
C12 1.168 3.164 -2.253
C13 -0.970 -2.468 1.373
C14 -1.888 -2.119 2.354
H15 -2.901 0.477 4.049
H16 -3.594 -1.028 3.955
H17 -0.823 1.035 2.961
H18 0.797 0.400 1.215
H19 0.646 -2.810 -0.675
H20 1.960 -2.305 0.392
H21 -0.399 -1.183 -1.911
H22 -0.345 0.937 -3.050
H23 2.298 1.424 -1.479
H24 3.009 2.783 -3.440
H25 1.462 2.356 -4.299
H26 0.135 3.405 -2.451
H27 1.675 3.839 -1.582
H28 -1.027 -3.451 0.921
H29 -2.645 -2.827 2.666

Forces:
N1 -3.8 -3.4 0.6
C2 16.9 35.6 3.2
C3 -3.9 -145.0 -67.1
C4 -15.0 26.7 25.9
C5 -4.2 3.2 5.0
C6 0.7 0.7 0.1
O7 -0.1 -0.4 -0.1
C8 0.0 0.1 -0.2
C9 -0.1 -0.3 0.0
C10 -0.1 0.3 -0.4
C11 -0.3 -0.2 0.2
C12 0.3 -0.4 -0.2
C13 0.5 -0.5 -0.7
C14 3.6 5.2 -0.5
H15 -0.1 -0.7 0.1
H16 -0.5 0.1 0.7
H17 3.6 78.0 34.8
H18 2.5 -1.3 -2.7
H19 -0.2 0.2 0.2
H20 0.0 0.3 0.0
H21 0.2 0.1 0.0
H22 -0.1 0.0 0.0
H23 0.3 0.0 0.4
H24 0.2 0.0 0.0
H25 -0.1 0.1 -0.1
H26 -0.3 0.1 0.0
H27 0.3 0.3 0.2
H28 -0.2 0.1 0.1
H29 0.2 1.2 0.4

**C#CCc1cnn[nH]1**

Energy above the relaxed shape: 3.2 kcal/mol

Positions:
C1 -1.077 2.505 0.846
C2 -0.271 1.799 0.318
C3 0.734 0.890 -0.324
C4 0.338 -0.536 -0.235
C5 0.922 -1.731 -0.626
N6 0.110 -2.725 -0.329
N7 -0.948 -2.288 0.225
N8 -0.835 -0.965 0.298
H9 -1.756 3.124 1.335
H10 1.705 1.036 0.154
H11 0.822 1.198 -1.367
H12 1.890 -1.844 -1.142
H13 -1.559 -0.405 0.724

Forces:
C1 -3.8 2.2 3.3
C2 34.2 -29.7 -18.6
C3 -14.3 23.4 9.0
C4 -9.9 -19.6 2.8
C5 41.3 48.8 -19.2
N6 8.7 -51.7 -9.6
N7 -34.0 1.7 18.6
N8 6.1 19.7 -1.3
H9 -13.1 11.8 7.8
H10 -1.9 1.3 -1.6
H11 2.6 -2.0 0.1
H12 -18.2 -3.5 10.8
H13 2.3 -2.4 -2.1